Computed geometry and vibrations of C=C[C@@H]1[C@@H](C)[C@@](C=O)(C(=O)OC)C[C@]1(CO)CCO, C14H22O5 (isolated molecules, Å, at the energy minimum):

41
C14H22O5
C -3.4951 -0.7985 -1.0269
C -2.4647 0.0328 -0.8805
C -1.1240 -0.3809 -0.3670
C -0.7961 0.2729 0.9870
C -1.6264 -0.2737 2.1373
C 0.7655 0.1118 1.1153
C 1.3269 1.4712 1.5020
O 2.1568 2.0700 0.8628
C 1.0871 -0.9120 2.1899
O 1.1169 -2.1022 2.0183
O 1.2988 -0.3347 3.3840
C 1.5342 -1.2562 4.4576
C 1.2464 -0.3626 -0.2614
C 0.1094 -0.0822 -1.2538
C 0.2257 -1.0601 -2.4257
O -0.6796 -0.8100 -3.4784
C 0.1064 1.3782 -1.7349
C 1.2917 1.8098 -2.5770
O 1.0996 1.3300 -3.9128
H -4.4532 -0.4509 -1.3853
H -3.3977 -1.8541 -0.8085
H -2.6004 1.0843 -1.1110
H -1.1371 -1.4654 -0.2057
H -1.0054 1.3458 0.9075
H -1.3939 0.2282 3.0763
H -2.6839 -0.1257 1.9239
H -1.4579 -1.3438 2.2655
H 0.8819 1.9184 2.4054
H 2.4043 -1.8695 4.2418
H 1.7014 -0.6427 5.3350
H 0.6679 -1.8982 4.5936
H 1.4175 -1.4386 -0.2141
H 2.1839 0.1208 -0.5296
H 1.2555 -1.0514 -2.7971
H 0.0187 -2.0671 -2.0585
H -0.2980 -0.0857 -3.9854
H -0.7930 1.5633 -2.3241
H 0.0625 2.0468 -0.8741
H 2.2297 1.4290 -2.1687
H 1.3475 2.9000 -2.5870
H 1.8706 1.5528 -4.4357

Harmonic vibrations (cm^-1): 28, 43, 54, 56, 72, 79, 108, 119, 158, 164, 168, 174, 209, 220, 227, 242, 247, 261, 264, 284, 292, 328, 353, 362, 375, 394, 431, 458, 478, 499, 562, 586, 599, 634, 676, 731, 762, 784, 809, 860, 867, 905, 926, 935, 960, 984, 992, 998, 1008, 1017, 1022, 1045, 1088, 1094, 1114, 1118, 1135, 1145, 1154, 1168, 1185, 1196, 1198, 1222, 1241, 1250, 1272, 1285, 1289, 1302, 1318, 1328, 1348, 1365, 1373, 1373, 1399, 1412, 1415, 1421, 1435, 1456, 1466, 1477, 1483, 1490, 1496, 1503, 1504, 1508, 1514, 1528, 1691, 1764, 1796, 2965, 2998, 3010, 3013, 3032, 3035, 3053, 3066, 3068, 3071, 3078, 3101, 3112, 3121, 3123, 3140, 3149, 3153, 3183, 3235, 3780, 3861
Zero-point energy: 219.4 kcal/mol
Entropy at 298.15 K (vibrations below 60 cm^-1 counted as 60): 620.8 J/(mol K)
Rotational constants (GHz): 0.569, 0.276, 0.227